Geometry (calculated, gas phase, Å, at the energy minimum):

34
C14H18N2
C 2.3967 -0.0894 0.3417
C -1.9974 -0.3626 -1.5399
C -0.9361 0.7373 -1.3847
H -0.8624 -2.4767 0.4778
H -2.1550 -0.9657 -0.6527
C 0.9707 -0.0659 0.3001
C -1.1460 -0.7008 1.6976
H -0.0551 2.1748 -2.7677
C -0.8411 1.4211 -2.7571
H 0.4722 -0.2348 3.6595
H 2.9175 0.1038 3.6896
H -1.7943 1.9123 -2.9586
H -2.2444 -2.5692 1.5736
H -1.3311 1.5609 0.6417
H 3.0780 -0.5620 -2.7913
C -1.3352 1.8485 -0.4029
H -2.9493 0.0943 -1.8137
C 3.0942 0.0035 1.5692
N 1.2033 -0.0698 -2.0770
C 2.5136 -0.3278 -1.8979
H -0.6471 2.6878 -0.5092
H -2.3344 2.2050 -0.6552
C -1.2196 -2.2123 1.4730
C 0.4332 0.1392 -1.0273
C 0.2758 -0.2138 1.5518
H 4.1728 0.0288 1.5253
H -1.4774 -0.4730 2.7115
C 2.4002 0.0277 2.7438
N 3.1681 -0.2307 -0.7732
H -0.5991 -2.7369 2.1983
H -1.8369 -0.2023 1.0309
H -0.6354 0.7094 -3.5504
H -1.6999 -1.0317 -2.3475
C 1.0010 -0.1292 2.7210

Structure: CCc1cccc2ncnc(C(C)(C)C)c12

22
C10H10N2
C 0.7415 -1.1843 2.2352
H -2.2679 0.5214 -0.6667
H 0.8884 -1.4534 3.2713
N 2.1712 -1.4358 -2.2419
H -2.5089 0.8258 1.0368
C 1.6194 -1.6149 1.2810
H -2.1991 2.9631 -0.2244
C -1.3466 2.3406 0.0427
C 1.1200 -0.6761 -2.6464
H 1.0851 -0.4965 -3.7107
C 1.4033 -1.2544 -0.0714
C 0.1717 -0.1684 -1.7975
C 0.2922 -0.4544 -0.4270
H -0.9109 2.7321 0.9609
C -1.7727 0.8850 0.2353
C -0.6137 -0.0075 0.5817
N 2.3089 -1.7198 -0.9808
H 2.4790 -2.2259 1.5133
C -0.3712 -0.3833 1.8792
H -0.6401 0.4312 -2.1828
H -0.5980 2.4327 -0.7432
H -1.0515 -0.0571 2.6555

Structure: CCc1cccc2nnccc12

28
C11H11N3O3
H -2.7391 3.4601 2.2823
C -1.1654 0.4996 1.6783
C -0.8279 0.7279 0.3321
H 0.6137 0.2222 3.7643
N 3.3532 -1.9268 -4.1568
C 2.1627 -1.6361 -3.5858
O -0.1937 -0.0578 -1.8025
H -0.9240 2.0749 -1.3318
H -2.1390 1.3425 3.3811
H 3.4451 -2.8460 -4.5501
O 0.5486 -1.2140 -0.0184
C 0.5572 -0.8697 -2.5805
C -2.2033 2.7015 1.7291
C -1.8636 2.9147 0.3981
N -0.0057 -1.8119 -3.2753
C -0.0812 -0.2890 -0.4428
H -0.8413 -1.6198 1.8043
C 0.5686 -0.6382 3.0968
H -2.1276 3.8383 -0.0957
N 1.9009 -0.6994 -2.7229
C -0.8112 -0.7454 2.4485
H -1.5654 -0.8803 3.2252
H 4.1549 -1.5738 -3.6666
C -1.8608 1.5081 2.3483
H 1.3391 -0.5283 2.3371
C -1.1865 1.9261 -0.2963
O 1.1039 -2.3466 -3.9779
H 0.7879 -1.5329 3.6778

Structure: CCc1ccccc1C(=O)Oc1noc(N)n1

32
C15H16O
H 0.8212 3.2103 -0.5759
H 0.4960 0.5043 -2.1786
H -1.7700 -2.9648 -3.2603
C -0.5435 -1.2504 -2.8416
C -0.3585 -0.1430 -2.0248
C 0.3815 1.3930 0.4658
C 1.2048 2.4614 0.1062
H 0.1595 -1.4557 -3.6368
C 0.0664 -0.7897 1.7838
H -1.8166 2.1406 1.4515
H 3.9757 1.7032 1.8878
H 3.1162 3.4186 0.3080
C 2.4974 2.5826 0.6015
C -2.3435 -0.7071 -0.7916
C -1.6272 -2.0983 -2.6304
C 0.8636 0.4178 1.3555
H -3.3695 -2.4750 -1.4377
H 0.2111 -0.9274 2.8577
C 2.9764 1.6235 1.4835
H 0.3445 -1.9666 -0.0194
O -2.0270 1.4047 0.8730
H -3.0403 -0.4917 0.0044
C -2.5243 -1.8223 -1.6062
C 2.1601 0.5610 1.8518
H -1.1105 2.2302 -0.7732
H -0.9947 -0.6168 1.6292
H -0.0731 -2.9178 1.4068
C 0.5010 -2.0613 1.0545
C -1.2536 0.1336 -0.9908
H 1.5579 -2.2658 1.2263
C -1.0141 1.3511 -0.1259
H 2.5332 -0.1821 2.5461

Structure: CCc1ccccc1[C@H](O)c1ccccc1

34
C16H15NOS
C 0.0207 -1.5108 -3.3097
C 1.1371 -0.7469 -0.8707
H 1.5027 -0.0946 1.2254
H -0.3285 1.6879 -1.1798
H -1.1903 -1.9735 3.7979
H -1.3750 4.2424 2.1030
C -0.8606 -1.1201 3.2066
H 1.7901 -1.8293 -5.1605
H -2.1166 2.2614 3.3855
C -0.2583 -0.8076 -1.0152
H -0.4319 -1.8055 -4.2476
H 3.1084 -1.3112 -4.3005
S 3.6238 -0.9790 -1.5782
C -0.7145 1.8228 -0.1796
C -1.1249 0.7212 0.5603
H -0.4823 3.9504 -0.1931
C 1.9217 -0.3933 0.2769
C -0.8041 3.0933 0.3813
H -0.2317 -1.4921 2.3993
C -1.7201 2.1405 2.3852
N 2.2450 -1.8310 -4.2622
H -1.8778 -1.2387 -2.3152
C -0.8027 -1.1899 -2.2196
H -2.6449 -1.0167 2.0122
C -1.3048 3.2571 1.6653
C 1.4027 -1.4587 -3.2114
H -2.7011 -0.0262 3.4620
O -1.0834 -0.5636 0.0645
C -1.6398 0.8568 1.8539
H 4.0587 -0.2645 0.7156
C 1.9408 -1.0808 -1.9721
C -2.0565 -0.3518 2.6447
C 3.2534 -0.4716 0.0308
H -0.2555 -0.4762 3.8450

Structure: CCc1ccccc1Oc1ccc(N)c2sccc12